Calculated conformers (isolated molecules, atoms numbered as in the SMILES, hydrogens last, ±0.004 eV):

**C[C@H]1C[C@H]2C[C@](C)(CC(C)(C)c3ncns3)[C@H]2C1**

conformer,shape,ΔE (eV)
1,C5-C6-C8-C9 -178°; C6-C8-C9-C10 48°; C8-C9-C12-N13 -45°,0.000
2,C5-C6-C8-C9 -179°; C6-C8-C9-C10 49°; C8-C9-C12-N13 -45°,0.031
3,C5-C6-C8-C9 -178°; C6-C8-C9-C10 168°; C8-C9-C12-N13 130°,0.036
4,C5-C6-C8-C9 -178°; C6-C8-C9-C10 -78°; C8-C9-C12-N13 -91°,0.037
5,C5-C6-C8-C9 83°; C6-C8-C9-C10 -170°; C8-C9-C12-N13 45°,0.039

**C[C@H]1C[C@H]2C[C@](C)(CC(C)(C)c3ncns3)[C@@H]2C1**

conformer,shape,ΔE (eV)
1,C5-C6-C8-C9 179°; C6-C8-C9-C10 49°; C8-C9-C12-N13 -45°,0.000
2,C5-C6-C8-C9 52°; C6-C8-C9-C10 47°; C8-C9-C12-N13 -44°,0.022
3,C5-C6-C8-C9 178°; C6-C8-C9-C10 50°; C8-C9-C12-N13 133°,0.038
4,C5-C6-C8-C9 83°; C6-C8-C9-C10 -170°; C8-C9-C12-N13 -128°,0.051

**C[C@H]1C[C@H]2C[C@@](C)(CC(C)(C)c3ncns3)[C@H]2C1**

conformer,shape,ΔE (eV)
1,C5-C6-C8-C9 -180°; C6-C8-C9-C10 -169°; C8-C9-C12-N13 45°,0.000
2,C5-C6-C8-C9 178°; C6-C8-C9-C10 -169°; C8-C9-C12-N13 80°,0.034
3,C5-C6-C8-C9 -179°; C6-C8-C9-C10 -50°; C8-C9-C12-N13 -128°,0.036
4,C5-C6-C8-C9 -75°; C6-C8-C9-C10 -77°; C8-C9-C12-N13 67°,0.058
5,C5-C6-C8-C9 179°; C6-C8-C9-C10 70°; C8-C9-C12-N13 -84°,0.077

**C[C@H]1C[C@H]2C[C@@](C)(CC(C)(C)c3ncns3)[C@@H]2C1**

conformer,shape,ΔE (eV)
1,C5-C6-C8-C9 174°; C6-C8-C9-C10 -168°; C8-C9-C12-N13 46°,0.000
2,C5-C6-C8-C9 170°; C6-C8-C9-C10 72°; C8-C9-C12-N13 -64°,0.019
3,C5-C6-C8-C9 -78°; C6-C8-C9-C10 168°; C8-C9-C12-N13 -45°,0.032
4,C5-C6-C8-C9 173°; C6-C8-C9-C10 -168°; C8-C9-C12-N13 -127°,0.038
5,C5-C6-C8-C9 -78°; C6-C8-C9-C10 49°; C8-C9-C12-N13 128°,0.066

**C[C@H]1C[C@H]2C[C@H](/C=N/OC#N)[C@H](P(C)C)[C@H]2CC[C@@]1(Br)[N+](=O)[O-]**

conformer,shape,ΔE (eV)
1,C5-C6-C7-N8 118°; C7-N8-O9-C10 -178°; C6-C12-P13-C14 58°; C18-C19-N21-O22 -129°,0.000
2,C5-C6-C7-N8 -2°; C7-N8-O9-C10 180°; C6-C12-P13-C14 153°; C18-C19-N21-O22 -59°,0.004
3,C5-C6-C7-N8 -9°; C7-N8-O9-C10 179°; C6-C12-P13-C14 -102°; C18-C19-N21-O22 124°,0.039
4,C5-C6-C7-N8 -21°; C7-N8-O9-C10 177°; C6-C12-P13-C14 37°; C18-C19-N21-O22 -56°,0.088

**C[C@H]1C[C@H]2C[C@@H](/C=N\OC#N)[C@H](P(C)C)[C@@H]2CC[C@@]1(Br)[N+](=O)[O-]**

conformer,shape,ΔE (eV)
1,C5-C6-C7-N8 -113°; C7-N8-O9-C10 -179°; C6-C12-P13-C14 162°; C18-C19-N21-O22 59°,0.000
2,C5-C6-C7-N8 -113°; C7-N8-O9-C10 -178°; C6-C12-P13-C14 51°; C18-C19-N21-O22 60°,0.027